Calculated conformers (gas phase, atoms numbered as in the SMILES, hydrogens last, machine-learned potential, ±0.1 kcal/mol):

**CSC(F)(F)c1nc(CO)n(COc2cc(CO)cc(CO)c2)n1**

conformer  shape                                                                                                                           relative energy (kcal/mol)
1          C1-S2-C3-F4 162°; S2-C3-C6-N7 65°; N7-C8-C9-O10 126°; C8-C9-O10-H30 -69°; C8-N11-C12-O13 -99°                                   0.00
2          C1-S2-C3-F4 53°; S2-C3-C6-N7 -147°; N7-C8-C9-O10 -23°; C8-C9-O10-H30 27°; C8-N11-C12-O13 54°; hydrogen bond O10-H···N7 2.23 Å   1.09
3          C1-S2-C3-F4 61°; S2-C3-C6-N7 109°; N7-C8-C9-O10 73°; C8-C9-O10-H30 -57°; C8-N11-C12-O13 54°                                     1.83
4          C1-S2-C3-F4 -166°; S2-C3-C6-N7 96°; N7-C8-C9-O10 19°; C8-C9-O10-H30 -22°; C8-N11-C12-O13 -39°; hydrogen bond O10-H···N7 2.18 Å  3.27
5          C1-S2-C3-F4 -173°; S2-C3-C6-N7 83°; N7-C8-C9-O10 79°; C8-C9-O10-H30 -59°; C8-N11-C12-O13 54°                                    3.39

**CSC(F)(F)c1nscc1/C=N/[C@@H]1C[C@@]1([N+](=O)[O-])[Si](C)(C)C**

conformer  shape                                                                                               relative energy (kcal/mol)
1          C1-S2-C3-F4 -57°; S2-C3-C6-N7 -1°; C9-C10-C11-N12 7°; C11-N12-C13-C14 -149°; C14-C15-N16-O17 17°    0.00
2          C1-S2-C3-F4 67°; S2-C3-C6-N7 108°; C9-C10-C11-N12 4°; C11-N12-C13-C14 -151°; C14-C15-N16-O17 -163°  0.14
3          C1-S2-C3-F4 -176°; S2-C3-C6-N7 108°; C9-C10-C11-N12 0°; C11-N12-C13-C14 -151°; C14-C15-N16-O17 17°  0.14
4          C1-S2-C3-F4 67°; S2-C3-C6-N7 106°; C9-C10-C11-N12 7°; C11-N12-C13-C14 -148°; C14-C15-N16-O17 15°    0.17
5          C1-S2-C3-F4 -66°; S2-C3-C6-N7 -108°; C9-C10-C11-N12 3°; C11-N12-C13-C14 -150°; C14-C15-N16-O17 17°  0.35

**CSC(F)(F)c1nscc1/C=N/[C@@H]1C[C@]1([N+](=O)[O-])[Si](C)(C)C**

conformer  shape                                                                                                  relative energy (kcal/mol)
1          C1-S2-C3-F4 57°; S2-C3-C6-N7 0°; C9-C10-C11-N12 2°; C11-N12-C13-C14 -149°; C14-C15-N16-O17 -172°       0.00
2          C1-S2-C3-F4 59°; S2-C3-C6-N7 108°; C9-C10-C11-N12 -3°; C11-N12-C13-C14 -150°; C14-C15-N16-O17 -171°    0.25
3          C1-S2-C3-F4 -58°; S2-C3-C6-N7 108°; C9-C10-C11-N12 -8°; C11-N12-C13-C14 -153°; C14-C15-N16-O17 -171°   0.29
4          C1-S2-C3-F4 -175°; S2-C3-C6-N7 111°; C9-C10-C11-N12 -13°; C11-N12-C13-C14 -157°; C14-C15-N16-O17 11°   0.41
5          C1-S2-C3-F4 -58°; S2-C3-C6-N7 111°; C9-C10-C11-N12 -17°; C11-N12-C13-C14 -159°; C14-C15-N16-O17 -171°  0.45

**CSC(F)(F)c1nscc1/C=N\[C@@H]1C[C@]1([N+](=O)[O-])[Si](C)(C)C**

conformer  shape                                                                                                  relative energy (kcal/mol)
1          C1-S2-C3-F4 -58°; S2-C3-C6-N7 6°; C9-C10-C11-N12 -37°; C11-N12-C13-C14 -177°; C14-C15-N16-O17 -4°      0.00
2          C1-S2-C3-F4 59°; S2-C3-C6-N7 113°; C9-C10-C11-N12 -41°; C11-N12-C13-C14 -176°; C14-C15-N16-O17 -2°     0.35
3          C1-S2-C3-F4 -180°; S2-C3-C6-N7 111°; C9-C10-C11-N12 -41°; C11-N12-C13-C14 -176°; C14-C15-N16-O17 176°  0.42
4          C1-S2-C3-F4 65°; S2-C3-C6-N7 111°; C9-C10-C11-N12 -43°; C11-N12-C13-C14 -175°; C14-C15-N16-O17 -2°     0.42
5          C1-S2-C3-F4 -174°; S2-C3-C6-N7 6°; C9-C10-C11-N12 -38°; C11-N12-C13-C14 -177°; C14-C15-N16-O17 174°    1.23